# Geometry of O=[N+]([O-])[C@]12CCCC[C@@H]1CS2, C7H11NO2S, computed (gas phase, Å, at the energy minimum)

22
O=[N+]([O-])[C@]12CCCC[C@@H]1CS2
C -0.626 -1.354 0.394
H 0.856 -0.609 -1.972
H 1.789 1.517 -1.151
H 0.267 0.020 1.714
H 0.783 -2.650 -0.625
H 1.440 -1.817 0.769
C -0.012 1.082 -0.025
S -0.625 2.422 1.058
C 1.404 -0.628 -1.027
C 1.410 0.794 -0.433
C -1.611 0.941 1.588
O -1.978 0.699 -1.299
C -0.531 0.046 0.966
H -0.933 -2.069 1.158
H 2.427 -0.913 -1.273
C 0.791 -1.694 -0.103
H -1.734 0.863 2.664
H 2.026 0.835 0.465
H -2.566 0.922 1.075
O -0.368 1.805 -2.228
H -1.349 -1.401 -0.418
N -0.858 1.189 -1.297

Rotational constants (GHz): 1.324, 1.017, 0.852